# Effects of one substituent, computed (gas phase, 298.15 K, machine-learned potential, ±3 kJ/mol)

## Bond dissociation enthalpy

substituent: molecule | product | bond dissociation enthalpy (kJ/mol)
vinyl: C=CN1CCN(CO)CC1 | C=CN1C[CH]N(CO)CC1 + [H] | 377.6
H: OCN1CCNCC1 | OCN1[CH]CNCC1 + [H] | 386.1
methyl: CN1CCN(CO)CC1 | CN1C[CH]N(CO)CC1 + [H] | 387.8
phenyl: OCN1CCN(c2ccccc2)CC1 | OCN1[CH]CN(c2ccccc2)CC1 + [H] | 388.6
formyl: O=CN1CCN(CO)CC1 | O=CN1C[CH]N(CO)CC1 + [H] | 389.6
chloro: OCN1CCN(Cl)CC1 | OCN1[CH]CN(Cl)CC1 + [H] | 390.6
mercapto: OCN1CCN(S)CC1 | OCN1[CH]CN(S)CC1 + [H] | 390.9
hydroxymethyl: OCN1CCN(CO)CC1 | OCN1[CH]CN(CO)CC1 + [H] | 391.2
cyclopropyl: OCN1CCN(C2CC2)CC1 | OCN1[CH]CN(C2CC2)CC1 + [H] | 391.2
hydroxy: OCN1CCN(O)CC1 | OCN1[CH]CN(O)CC1 + [H] | 393.2
isopropyl: CC(C)N1CCN(CO)CC1 | CC(C)N1C[CH]N(CO)CC1 + [H] | 396.9
carbamoyl: NC(=O)N1CCN(CO)CC1 | NC(=O)N1C[CH]N(CO)CC1 + [H] | 398.4

isopropyl: COC(=O)c1cc2cccc(C(C)C)c2[nH]1 | COC(=O)c1cc2c[c]cc(C(C)C)c2[nH]1 + [H] | 472.4
amino: COC(=O)c1cc2cccc(N)c2[nH]1 | COC(=O)c1cc2c[c]cc(N)c2[nH]1 + [H] | 472.4
tert-butyl: COC(=O)c1cc2cccc(C(C)(C)C)c2[nH]1 | COC(=O)c1cc2c[c]cc(C(C)(C)C)c2[nH]1 + [H] | 472.5
aminomethyl: COC(=O)c1cc2cccc(CN)c2[nH]1 | COC(=O)c1cc2c[c]cc(CN)c2[nH]1 + [H] | 473.0
carbamoyl: COC(=O)c1cc2cccc(C(N)=O)c2[nH]1 | COC(=O)c1cc2c[c]cc(C(N)=O)c2[nH]1 + [H] | 474.4
acetamido: COC(=O)c1cc2cccc(NC(C)=O)c2[nH]1 | COC(=O)c1cc2c[c]cc(NC(C)=O)c2[nH]1 + [H] | 474.5
fluoro: COC(=O)c1cc2cccc(F)c2[nH]1 | COC(=O)c1cc2c[c]cc(F)c2[nH]1 + [H] | 474.6
acetoxy: COC(=O)c1cc2cccc(OC(C)=O)c2[nH]1 | COC(=O)c1cc2c[c]cc(OC(C)=O)c2[nH]1 + [H] | 474.9
carboxy: COC(=O)c1cc2cccc(C(=O)O)c2[nH]1 | COC(=O)c1cc2c[c]cc(C(=O)O)c2[nH]1 + [H] | 475.1
formyl: COC(=O)c1cc2cccc(C=O)c2[nH]1 | COC(=O)c1cc2c[c]cc(C=O)c2[nH]1 + [H] | 475.2
methylsulfonyl: COC(=O)c1cc2cccc(S(C)(=O)=O)c2[nH]1 | COC(=O)c1cc2c[c]cc(S(C)(=O)=O)c2[nH]1 + [H] | 475.6
nitro: COC(=O)c1cc2cccc([N+](=O)[O-])c2[nH]1 | COC(=O)c1cc2c[c]cc([N+](=O)[O-])c2[nH]1 + [H] | 477.0

## Hydrolysis of the C(=O)-N bond with O

substituent: molecule | product | reaction enthalpy (kJ/mol)
H: CC(C)CNC(=O)CN | CC(C)CN + NCC(=O)O | 35.6
tert-butyl: CC(C)CNC(=O)C(N)C(C)(C)C | CC(C)(C)C(N)C(=O)O + CC(C)CN | 38.3
aminomethyl: CC(C)CNC(=O)C(N)CN | CC(C)CN + NCC(N)C(=O)O | 39.3
isopropyl: CC(C)CNC(=O)C(N)C(C)C | CC(C)C(N)C(=O)O + CC(C)CN | 39.5
trifluoromethyl: CC(C)CNC(=O)C(N)C(F)(F)F | CC(C)CN + NC(C(=O)O)C(F)(F)F | 41.7
methylthio: CSC(N)C(=O)NCC(C)C | CC(C)CN + CSC(N)C(=O)O | 41.8
amino: CC(C)CNC(=O)C(N)N | CC(C)CN + NC(N)C(=O)O | 42.0
hydroxymethyl: CC(C)CNC(=O)C(N)CO | CC(C)CN + NC(CO)C(=O)O | 42.1
benzyl: CC(C)CNC(=O)C(N)Cc1ccccc1 | CC(C)CN + NC(Cc1ccccc1)C(=O)O | 44.5
hydroxy: CC(C)CNC(=O)C(N)O | CC(C)CN + NC(O)C(=O)O | 48.9
carboxy: CC(C)CNC(=O)C(N)C(=O)O | CC(C)CN + NC(C(=O)O)C(=O)O | 51.6
nitro: CC(C)CNC(=O)C(N)[N+](=O)[O-] | CC(C)CN + NC(C(=O)O)[N+](=O)[O-] | 52.5